Computed conformers (gas phase, atoms numbered as in the SMILES, hydrogens last, from a machine-learned potential, ±0.1 kcal/mol)

C=C(CO/C=C/OC)OC

| conformer | shape | energy above the lowest (kcal/mol) |
| --- | --- | --- |
| 1 | C1-C2-C3-O4 -8°; C2-C3-O4-C5 -81°; C3-O4-C5-C6 -141°; C5-C6-O7-C8 -2°; C1-C2-O9-C10 -1° | 0.00 |
| 2 | C1-C2-C3-O4 -121°; C2-C3-O4-C5 62°; C3-O4-C5-C6 -132°; C5-C6-O7-C8 -3°; C1-C2-O9-C10 4° | 0.19 |
| 3 | C1-C2-C3-O4 -111°; C2-C3-O4-C5 -178°; C3-O4-C5-C6 0°; C5-C6-O7-C8 1°; C1-C2-O9-C10 3° | 0.40 |
| 4 | C1-C2-C3-O4 -120°; C2-C3-O4-C5 66°; C3-O4-C5-C6 137°; C5-C6-O7-C8 2°; C1-C2-O9-C10 2° | 0.41 |
| 5 | C1-C2-C3-O4 -13°; C2-C3-O4-C5 -80°; C3-O4-C5-C6 6°; C5-C6-O7-C8 -135°; C1-C2-O9-C10 -2° | 0.97 |

CC(=O)C/C(C=O)=N/O

| conformer | shape | energy above the lowest (kcal/mol) |
| --- | --- | --- |
| 1 | C1-C2-C4-C5 164°; C2-C4-C5-C6 -66°; C4-C5-C6-O7 -10°; C5-N8-O9-H16 178° | 0.00 |
| 2 | C1-C2-C4-C5 -165°; C2-C4-C5-C6 -61°; C4-C5-C6-O7 177°; C5-N8-O9-H16 2°; hydrogen bond O9-H···O7 1.71 Å | 1.15 |
| 3 | C1-C2-C4-C5 -30°; C2-C4-C5-C6 -68°; C4-C5-C6-O7 9°; C5-N8-O9-H16 -179° | 1.68 |

CC(=O)C/C(C=O)=N\O

| conformer | shape | energy above the lowest (kcal/mol) |
| --- | --- | --- |
| 1 | C1-C2-C4-C5 177°; C2-C4-C5-C6 96°; C4-C5-C6-O7 3°; C5-N8-O9-H16 179° | 0.00 |
| 2 | C1-C2-C4-C5 175°; C2-C4-C5-C6 100°; C4-C5-C6-O7 3°; C5-N8-O9-H16 178° | 0.01 |
| 3 | C1-C2-C4-C5 -35°; C2-C4-C5-C6 109°; C4-C5-C6-O7 -3°; C5-N8-O9-H16 -179° | 0.51 |